# Geometry of FC(F)[C@H](O[C@H]1CCSC1)n1cccn1, C9H12F2N2OS (computed, isolated molecules, Å, at the energy minimum)

27
FC(F)[C@H](O[C@H]1CCSC1)n1cccn1
F -2.74 0.29 1.92
C -1.74 -0.50 2.37
F -2.26 -1.73 2.59
C -0.63 -0.61 1.34
O -0.09 0.67 1.23
C 1.13 0.74 0.48
C 0.92 1.01 -1.00
C 2.31 1.31 -1.55
S 3.19 2.25 -0.25
C 1.95 1.89 1.03
N -1.07 -1.17 0.09
C -2.06 -0.75 -0.73
C -1.96 -1.51 -1.88
C -0.86 -2.35 -1.66
N -0.31 -2.14 -0.47
H -1.37 -0.10 3.31
H 0.11 -1.32 1.72
H 1.67 -0.21 0.61
H 0.28 1.89 -1.09
H 0.46 0.18 -1.52
H 2.86 0.39 -1.75
H 2.28 1.91 -2.46
H 2.44 1.64 1.96
H 1.30 2.75 1.19
H -2.74 0.02 -0.44
H -2.60 -1.46 -2.74
H -0.44 -3.10 -2.31

Rotational constants (GHz): 0.854, 0.353, 0.280